# Bond dissociation enthalpy by substituent, computed (gas phase, 298.15 K, ±0.5 kcal/mol)

substituent: molecule; product; bond dissociation enthalpy (kcal/mol)
methyl: CC#CCOC(=O)OCC; CC#C[CH]OC(=O)OCC + [H]; 87.4
ethyl: CC#CCOC(=O)OCCC; CC#C[CH]OC(=O)OCCC + [H]; 87.4
2-oxopropyl: CC#CCOC(=O)OCCC(C)=O; CC#C[CH]OC(=O)OCCC(C)=O + [H]; 87.5
H: CC#CCOC(=O)OC; CC#C[CH]OC(=O)OC + [H]; 87.5
phenyl: CC#CCOC(=O)OCc1ccccc1; CC#C[CH]OC(=O)OCc1ccccc1 + [H]; 87.6
propargyl: C#CCCOC(=O)OCC#CC; C#CCCOC(=O)O[CH]C#CC + [H]; 87.7
formyl: CC#CCOC(=O)OCC=O; CC#C[CH]OC(=O)OCC=O + [H]; 88.7

cyclopropyl: O=C(N[SiH3])NC1CC1; O=[C]N[SiH3] + [NH]C1CC1; 91.6
allyl: C=CCNC(=O)N[SiH3]; C=CC[NH] + O=[C]N[SiH3]; 96.2
methoxymethyl: COCNC(=O)N[SiH3]; COC[NH] + O=[C]N[SiH3]; 97.1
hydroxymethyl: O=C(N[SiH3])NCO; O=[C]N[SiH3] + [NH]CO; 97.8
H: NC(=O)N[SiH3]; [NH2] + O=[C]N[SiH3]; 98.3
trimethylsilyl: C[Si](C)(C)NC(=O)N[SiH3]; C[Si](C)(C)[NH] + O=[C]N[SiH3]; 106.6

vinyl: C=CC(Cc1ccc(Cl)cc1)C(=O)O; C=C[CH]C(=O)O + [CH2]c1ccc(Cl)cc1; 58.5
amino: NC(Cc1ccc(Cl)cc1)C(=O)O; N[CH]C(=O)O + [CH2]c1ccc(Cl)cc1; 59.0
methylthio: CSC(Cc1ccc(Cl)cc1)C(=O)O; CS[CH]C(=O)O + [CH2]c1ccc(Cl)cc1; 63.5
dihydroxyboryl: O=C(O)C(Cc1ccc(Cl)cc1)B(O)O; O=C(O)[CH]B(O)O + [CH2]c1ccc(Cl)cc1; 70.9
acetoxy: CC(=O)OC(Cc1ccc(Cl)cc1)C(=O)O; CC(=O)O[CH]C(=O)O + [CH2]c1ccc(Cl)cc1; 71.6
H: O=C(O)CCc1ccc(Cl)cc1; [CH2]C(=O)O + [CH2]c1ccc(Cl)cc1; 74.1
difluoromethyl: O=C(O)C(Cc1ccc(Cl)cc1)C(F)F; O=C(O)[CH]C(F)F + [CH2]c1ccc(Cl)cc1; 74.8